# Conformers (computed, gas phase, atoms numbered as in the SMILES, hydrogens last, ±0.1 kcal/mol)

## C=C/C=C(\C(=O)C=O)c1ccco1

conformer	shape	ΔE (kcal/mol)
1	C1-C2-C3-C4 -179°; C3-C4-C5-O6 -37°; C4-C5-C7-O8 -24°; C3-C4-C9-C10 -27°	0.00
2	C1-C2-C3-C4 178°; C3-C4-C5-O6 48°; C4-C5-C7-O8 20°; C3-C4-C9-C10 -165°	0.58
3	C1-C2-C3-C4 -179°; C3-C4-C5-O6 -39°; C4-C5-C7-O8 149°; C3-C4-C9-C10 162°	2.08
4	C1-C2-C3-C4 -43°; C3-C4-C5-O6 -72°; C4-C5-C7-O8 -13°; C3-C4-C9-C10 168°	4.85

## CC(=O)O[C@H]1COC(=O)[C@@H]1C1CCC1

conformer	shape	ΔE (kcal/mol)
1	C1-C2-O4-C5 180°; C2-O4-C5-C6 170°; C8-C10-C11-C12 -47°	0.00
2	C1-C2-O4-C5 179°; C2-O4-C5-C6 77°; C8-C10-C11-C12 -47°	0.09
3	C1-C2-O4-C5 178°; C2-O4-C5-C6 170°; C8-C10-C11-C12 68°	0.10
4	C1-C2-O4-C5 179°; C2-O4-C5-C6 77°; C8-C10-C11-C12 68°	0.25
5	C1-C2-O4-C5 177°; C2-O4-C5-C6 75°; C8-C10-C11-C12 174°	0.88

## C=CCSSCC(F)F

conformer	shape	ΔE (kcal/mol)
1	C1-C2-C3-S4 -112°; C2-C3-S4-S5 67°; C3-S4-S5-C6 -93°; S4-S5-C6-C7 -71°; S5-C6-C7-F8 175°	0.00
2	C1-C2-C3-S4 -112°; C2-C3-S4-S5 65°; C3-S4-S5-C6 86°; S4-S5-C6-C7 72°; S5-C6-C7-F8 -174°	0.75
3	C1-C2-C3-S4 -112°; C2-C3-S4-S5 68°; C3-S4-S5-C6 -93°; S4-S5-C6-C7 -80°; S5-C6-C7-F8 71°	0.88
4	C1-C2-C3-S4 -110°; C2-C3-S4-S5 -63°; C3-S4-S5-C6 93°; S4-S5-C6-C7 73°; S5-C6-C7-F8 -175°	1.55
5	C1-C2-C3-S4 108°; C2-C3-S4-S5 169°; C3-S4-S5-C6 85°; S4-S5-C6-C7 75°; S5-C6-C7-F8 69°	1.56

## CN(/C=C\C(F)F)Cc1ccc(C(F)(F)F)cc1

conformer	shape	ΔE (kcal/mol)
1	C1-N2-C3-C4 166°; C3-C4-C5-F6 86°; C1-N2-C8-C9 -79°; N2-C8-C9-C10 166°; C11-C12-C13-F14 -75°	0.00
2	C1-N2-C3-C4 -165°; C3-C4-C5-F6 157°; C1-N2-C8-C9 77°; N2-C8-C9-C10 18°; C11-C12-C13-F14 154°	0.00
3	C1-N2-C3-C4 -2°; C3-C4-C5-F6 154°; C1-N2-C8-C9 -64°; N2-C8-C9-C10 -49°; C11-C12-C13-F14 -42°	0.21
4	C1-N2-C3-C4 -3°; C3-C4-C5-F6 -89°; C1-N2-C8-C9 -64°; N2-C8-C9-C10 135°; C11-C12-C13-F14 -155°	0.22
5	C1-N2-C3-C4 1°; C3-C4-C5-F6 -51°; C1-N2-C8-C9 -71°; N2-C8-C9-C10 -31°; C11-C12-C13-F14 -42°	0.98

## CCCNC(=O)[C@H](CCC)C(F)(F)F

conformer	shape	ΔE (kcal/mol)
1	C1-C2-C3-N4 63°; C2-C3-N4-C5 78°; C3-N4-C5-O6 7°; N4-C5-C7-C8 -151°; C5-C7-C8-C9 68°	0.00
2	C1-C2-C3-N4 -62°; C2-C3-N4-C5 -83°; C3-N4-C5-O6 -7°; N4-C5-C7-C8 69°; C5-C7-C8-C9 53°	0.09
3	C1-C2-C3-N4 177°; C2-C3-N4-C5 -84°; C3-N4-C5-O6 3°; N4-C5-C7-C8 -144°; C5-C7-C8-C9 63°	0.96
4	C1-C2-C3-N4 65°; C2-C3-N4-C5 -159°; C3-N4-C5-O6 8°; N4-C5-C7-C8 -153°; C5-C7-C8-C9 68°	1.04
5	C1-C2-C3-N4 -66°; C2-C3-N4-C5 -179°; C3-N4-C5-O6 8°; N4-C5-C7-C8 -153°; C5-C7-C8-C9 69°	1.23

## CS(=O)(=O)/C(O)=C/C(=O)CCF

conformer	shape	ΔE (kcal/mol)
1	C1-S2-C5-O6 -55°; S2-C5-O6-H16 -178°; C5-C7-C8-O9 1°; C7-C8-C10-C11 -140°; C8-C10-C11-F12 68°; hydrogen bond O6-H···O9 1.67 Å	0.00
2	C1-S2-C5-O6 54°; S2-C5-O6-H16 177°; C5-C7-C8-O9 -2°; C7-C8-C10-C11 -148°; C8-C10-C11-F12 69°; hydrogen bond O6-H···O9 1.67 Å	0.29
3	C1-S2-C5-O6 -55°; S2-C5-O6-H16 -178°; C5-C7-C8-O9 0°; C7-C8-C10-C11 -57°; C8-C10-C11-F12 -59°; hydrogen bond O6-H···O9 1.67 Å	0.71
4	C1-S2-C5-O6 2°; S2-C5-O6-H16 180°; C5-C7-C8-O9 0°; C7-C8-C10-C11 179°; C8-C10-C11-F12 180°; hydrogen bond O6-H···O9 1.64 Å	1.78
5	C1-S2-C5-O6 -1°; S2-C5-O6-H16 -180°; C5-C7-C8-O9 0°; C7-C8-C10-C11 -113°; C8-C10-C11-F12 -178°; hydrogen bond O6-H···O9 1.61 Å	2.79